## Calculated isomers of C16H29N3O4S (isolated molecules, 298.15 K, from a machine-learned potential, ±1.4 kJ/mol)

isomer: ΔH relative to the lowest isomer listed (kJ/mol)
- CC(=O)N[C@H]1CN[C@H](O[C@H]2CC[C@@H]3CCC[C@@H](S(N)(=O)=O)C[C@@H]32)C1: 0.0
- CC(=O)N[C@H]1CN[C@H](O[C@H]2CC[C@@H]3CCC[C@@H](S(N)(=O)=O)C[C@H]32)C1: 4.0
- CC(=O)N[C@H]1CN[C@H](O[C@H]2CC[C@H]3CCC[C@H](S(N)(=O)=O)C[C@H]32)C1: 5.0
- CC(=O)N[C@H]1CN[C@H](O[C@@H]2CC[C@H]3CCC[C@H](S(N)(=O)=O)C[C@@H]32)C1: 8.9